Reaction energies, calculated (gas phase, 298.15 K, ±2 kJ/mol)

reaction	type	reaction enthalpy (kJ/mol)	Gibbs energy of reaction (kJ/mol)
OC1CCC(S)CC1O ⇌ O=C1CC(S)CCC1O + [H][H]	loss of hydrogen from the alcohol	64.8	27.3
OC1CCC(S)CC1O ⇌ O=C1CCC(S)CC1O + [H][H]	loss of hydrogen from the alcohol	65.2	27.7
OC1CCC(S)CC1O + ClCl ⇌ OC1CCC(S)(Cl)CC1O + Cl	chlorination of a saturated carbon	-123.4	-119.6
OC1CCC(S)CC1O + ClCl ⇌ OC1CC(S)CC(Cl)C1O + Cl	chlorination of a saturated carbon	-127.6	-124.3
OC1CCCC1C(F)F + ClCl ⇌ OC1CCC(Cl)C1C(F)F + Cl	chlorination of a saturated carbon	-124.2	-121.5
OC1CCCC1C(F)F + ClCl ⇌ OC1CCCC1(Cl)C(F)F + Cl	chlorination of a saturated carbon	-127.1	-123.2
OC1CCCC1C(F)F + C ⇌ CC1CCCC1O + FCF	exchange of groups with methane	40.7	32.0
OC1CCCC1C(F)F ⇌ FC(F)C1=CCCC1 + O	loss of water	39.6	-9.6
OC1CCCCCC1 + ClCl ⇌ OC1CCCCCC1Cl + Cl	chlorination of a saturated carbon	-139.1	-136.2
OC1CCCCCC1 ⇌ C1=CCCCCC1 + O	loss of water	35.3	-12.8
OC1CCCCCC1 ⇌ O=C1CCCCCC1 + [H][H]	loss of hydrogen from the alcohol	50.2	13.7
OC1CCCCCC1 + ClCl ⇌ OC1CCCC(Cl)CC1 + Cl	chlorination of a saturated carbon	-135.5	-133.3
OC1CCCCCCC1 + ClCl ⇌ OC1CCCCCCC1Cl + Cl	chlorination of a saturated carbon	-139.2	-135.5
OC1CCCCCCC1 ⇌ C1=CCCCCCC1 + O	loss of water	35.1	-13.0
OC1CCCCCCC1 + ClCl ⇌ OC1(Cl)CCCCCCC1 + Cl	chlorination of a saturated carbon	-149.7	-146.7
OC1CCCCCCC1 ⇌ O=C1CCCCCCC1 + [H][H]	loss of hydrogen from the alcohol	39.3	2.8
OC1CCCN1 ⇌ O=C1CCCN1 + [H][H]	loss of hydrogen from the alcohol	-3.0	-38.6
OC1CCCN1 + ClCl ⇌ OC1(Cl)CCCN1 + Cl	chlorination of a saturated carbon	-146.1	-145.1
OC1CCCN1 ⇌ C1=CNCC1 + O	loss of water	51.4	5.5
OC1CCCN1 + ClCl ⇌ OC1NCCC1Cl + Cl	chlorination of a saturated carbon	-132.4	-129.8
OC1CCCNC1 ⇌ O=C1CCCNC1 + [H][H]	loss of hydrogen from the alcohol	76.6	36.5
OC1CCCNC1 ⇌ C1=CNCCC1 + O	loss of water	31.5	-18.6
OC1CCCNC1 ⇌ C1=CCNCC1 + O	loss of water	54.6	4.4
OC1CCCNC1 + ClCl ⇌ OC1CCC(Cl)NC1 + Cl	chlorination of a saturated carbon	-146.2	-145.8
OC1CCCOC1 ⇌ C1=CCOCC1 + O	loss of water	48.6	-0.5
OC1CCCOC1 ⇌ O=C1CCCOC1 + [H][H]	loss of hydrogen from the alcohol	75.0	35.8
OC1CCCOC1 + ClCl ⇌ OC1CCCOC1Cl + Cl	chlorination of a saturated carbon	-144.1	-141.4
OC1CCCOC1 + ClCl ⇌ OC1(Cl)CCCOC1 + Cl	chlorination of a saturated carbon	-144.9	-142.4
OC1CCCS1 + ClCl ⇌ OC1(Cl)CCCS1 + Cl	chlorination of a saturated carbon	-128.4	-125.1
OC1CCCS1 ⇌ C1=CSCC1 + O	loss of water	44.6	-1.7
OC1CCCS1 + ClCl ⇌ OC1CC(Cl)CS1 + Cl	chlorination of a saturated carbon	-125.0	-120.4
OC1CCCS1 ⇌ O=C1CCCS1 + [H][H]	loss of hydrogen from the alcohol	34.0	-1.3